# Calculated enthalpies of isomers of C13H13F3 (gas phase, 298.15 K, ±0.7 kcal/mol)

isomer: enthalpy above the lowest of these (kcal/mol)
- CC(C)C1=C[C@H]1c1ccc(C(F)(F)F)cc1: 25.7
- FC(F)(F)/C=C/[C@H]1C[C@@H]1Cc1ccccc1: 6.8
- FC(F)(F)/C=C/c1cccc(C2CCC2)c1: 4.1
- C=CC/C=C(/C)c1ccc(C(F)(F)F)cc1: 0.0